## Electron affinities of radicals (computed, isolated molecules, 298.15 K, machine-learned potential, ±0.7 kcal/mol)

radical: anion; electron affinity (kcal/mol)
- COC(=O)[C](C)Oc1ccncc1C(=O)OC: COC(=O)c1cnccc1O[C-](C)C(=O)OC; 47.1
- [CH2]S(=O)(=O)c1cccc(S(=O)(=O)c2ncc(C(=O)OC)nn2)c1: [CH2-]S(=O)(=O)c1cccc(S(=O)(=O)c2ncc(C(=O)OC)nn2)c1; 64.0